Bond strengths, calculated (isolated molecules, 298.15 K, some bonds left out, ±0.5 kcal/mol)

O=C(O)CC=CC(=O)CC(=O)O

| bond | radicals formed | bond dissociation enthalpy (kcal/mol) |
| --- | --- | --- |
| C-H | O=C(O)CC=[C]C(=O)CC(=O)O + [H] (hydrogen atom) | 112.0 |
| O-H | [O]C(=O)CC=CC(=O)CC(=O)O + [H] (hydrogen atom) | 111.4 |
| O-H | [O]C(=O)CC(=O)C=CCC(=O)O + [H] (hydrogen atom) | 110.4 |
| C-H | O=C(O)C[C]=CC(=O)CC(=O)O + [H] (hydrogen atom) | 110.2 |
| C-O | O=[C]CC=CC(=O)CC(=O)O + [OH] (hydroxyl radical) | 109.9 |
| C-O | O=[C]CC(=O)C=CCC(=O)O + [OH] (hydroxyl radical) | 109.1 |
| C-C | [CH]=CCC(=O)O + O=[C]CC(=O)O | 98.0 |
| C-C | [CH2]C(=O)O + [CH]=CC(=O)CC(=O)O | 97.6 |
| C-H | O=C(O)[CH]C(=O)C=CCC(=O)O + [H] (hydrogen atom) | 91.3 |
| C-C | [CH2]C(=O)C=CCC(=O)O + O=[C]O | 85.2 |
| C-H | O=C(O)[CH]C=CC(=O)CC(=O)O + [H] (hydrogen atom) | 81.7 |
| C-C | O=[C]C=CCC(=O)O + [CH2]C(=O)O | 78.4 |
| C-C | O=[C]O + [CH2]C=CC(=O)CC(=O)O | 74.8 |

COC1CC(C(=O)c2snnc2S(=O)(=O)NC(=O)O)SC(NN)N1

| bond | radicals formed | bond dissociation enthalpy (kcal/mol) |
| --- | --- | --- |
| N-H | COC1CC(C(=O)c2snnc2S(=O)(=O)[N]C(=O)O)SC(NN)N1 + [H] (hydrogen atom) | 118.3 |
| O-H | COC1CC(C(=O)c2snnc2S(=O)(=O)NC([O])=O)SC(NN)N1 + [H] (hydrogen atom) | 111.1 |
| C-O | COC1CC(C(=O)c2snnc2S(=O)(=O)N[C]=O)SC(NN)N1 + [OH] (hydroxyl radical) | 109.4 |
| C-C | COC1CC([C]=O)SC(NN)N1 + O=C(O)NS(=O)(=O)c1[c]snn1 | 106.3 |
| C-N | COC1CC(C(=O)c2snnc2S([NH])(=O)=O)SC(NN)N1 + O=[C]O | 101.6 |
| C-H | COC1[CH]C(C(=O)c2snnc2S(=O)(=O)NC(=O)O)SC(NN)N1 + [H] (hydrogen atom) | 101.2 |
| C-H | [CH2]OC1CC(C(=O)c2snnc2S(=O)(=O)NC(=O)O)SC(NN)N1 + [H] (hydrogen atom) | 97.6 |
| C-H | CO[C]1CC(C(=O)c2snnc2S(=O)(=O)NC(=O)O)SC(NN)N1 + [H] (hydrogen atom) | 96.0 |
| N-H | COC1CC(C(=O)c2snnc2S(=O)(=O)NC(=O)O)SC(NN)[N]1 + [H] (hydrogen atom) | 95.0 |
| C-O | C[O] (methoxy radical) + NNC1N[CH]CC(C(=O)c2snnc2S(=O)(=O)NC(=O)O)S1 | 92.0 |
| C-S | COC1CC(C(=O)c2[c]nns2)SC(NN)N1 + O=C(O)N[S](=O)=O | 89.0 |
| C-H | COC1CC(C(=O)c2snnc2S(=O)(=O)NC(=O)O)S[C](NN)N1 + [H] (hydrogen atom) | 88.2 |
| C-O | [CH3] (methyl radical) + NNC1NC([O])CC(C(=O)c2snnc2S(=O)(=O)NC(=O)O)S1 | 85.6 |
| N-S | COC1CC(C(=O)c2snnc2[S](=O)=O)SC(NN)N1 + [NH]C(=O)O | 85.1 |
| N-H | COC1CC(C(=O)c2snnc2S(=O)(=O)NC(=O)O)SC(N[NH])N1 + [H] (hydrogen atom) | 82.6 |
| C-H | COC1C[C](C(=O)c2snnc2S(=O)(=O)NC(=O)O)SC(NN)N1 + [H] (hydrogen atom) | 81.4 |
| N-H | COC1CC(C(=O)c2snnc2S(=O)(=O)NC(=O)O)SC([N]N)N1 + [H] (hydrogen atom) | 81.0 |
| C-C | COC1C[CH]SC(NN)N1 + O=[C]c1snnc1S(=O)(=O)NC(=O)O | 79.0 |
| N-N | COC1CC(C(=O)c2snnc2S(=O)(=O)NC(=O)O)SC([NH])N1 + [NH2] (amino radical) | 68.5 |
| C-N | COC1CC(C(=O)c2snnc2S(=O)(=O)NC(=O)O)S[CH]N1 + [NH]N | 66.0 |

CN1CCCC1C(=O)O

| bond | radicals formed | bond dissociation enthalpy (kcal/mol) |
| --- | --- | --- |
| C-O | CN1CCCC1[C]=O + [OH] (hydroxyl radical) | 109.9 |
| C-H | CN1C[CH]CC1C(=O)O + [H] (hydrogen atom) | 98.5 |
| C-H | CN1CC[CH]C1C(=O)O + [H] (hydrogen atom) | 97.8 |
| C-H | [CH2]N1CCCC1C(=O)O + [H] (hydrogen atom) | 94.1 |
| C-H | CN1[CH]CCC1C(=O)O + [H] (hydrogen atom) | 93.7 |
| C-C | CN1[CH]CCC1 + O=[C]O | 85.2 |
| C-H | CN1CCC[C]1C(=O)O + [H] (hydrogen atom) | 79.3 |
| C-N | [CH3] (methyl radical) + O=C(O)C1CCC[N]1 | 79.1 |

CC(C)c1nccc(C2CC2)n1

| bond | radicals formed | bond dissociation enthalpy (kcal/mol) |
| --- | --- | --- |
| C-H | CC(C)c1nc[c]c(C2CC2)n1 + [H] (hydrogen atom) | 114.3 |
| C-C | CC(C)c1n[c]ccn1 + [CH]1CC1 | 110.8 |
| C-H | CC(C)c1nccc(C2[CH]C2)n1 + [H] (hydrogen atom) | 109.1 |
| C-H | CC(C)c1n[c]cc(C2CC2)n1 + [H] (hydrogen atom) | 106.2 |
| C-H | CC(C)c1nccc([C]2CC2)n1 + [H] (hydrogen atom) | 102.4 |
| C-H | [CH2]C(C)c1nccc(C2CC2)n1 + [H] (hydrogen atom) | 102.3 |
| C-C | C[CH]C (isopropyl radical) + [c]1nccc(C2CC2)n1 | 100.0 |
| C-H | C[C](C)c1nccc(C2CC2)n1 + [H] (hydrogen atom) | 87.8 |
| C-C | [CH3] (methyl radical) + C[CH]c1nccc(C2CC2)n1 | 78.2 |

OC1CN(C(F)(F)F)CCO1

| bond | radicals formed | bond dissociation enthalpy (kcal/mol) |
| --- | --- | --- |
| C-F | OC1CN([C](F)F)CCO1 + [F] (fluorine atom) | 125.5 |
| O-H | [O]C1CN(C(F)(F)F)CCO1 + [H] (hydrogen atom) | 107.8 |
| C-O | [OH] (hydroxyl radical) + FC(F)(F)N1C[CH]OCC1 | 99.8 |
| C-H | OC1[CH]N(C(F)(F)F)CCO1 + [H] (hydrogen atom) | 97.5 |
| C-H | OC1CN(C(F)(F)F)C[CH]O1 + [H] (hydrogen atom) | 97.0 |
| C-N | OC1C[N]CCO1 + F[C](F)F | 97.0 |
| C-H | OC1CN(C(F)(F)F)[CH]CO1 + [H] (hydrogen atom) | 96.8 |
| C-H | O[C]1CN(C(F)(F)F)CCO1 + [H] (hydrogen atom) | 95.4 |

CC(=O)Nc1ccc(O)cn1

| bond | radicals formed | bond dissociation enthalpy (kcal/mol) |
| --- | --- | --- |
| C-H | CC(=O)Nc1[c]cc(O)cn1 + [H] (hydrogen atom) | 114.1 |
| C-H | CC(=O)Nc1c[c]c(O)cn1 + [H] (hydrogen atom) | 113.1 |
| C-O | CC(=O)Nc1cc[c]cn1 + [OH] (hydroxyl radical) | 111.1 |
| C-N | CC([NH])=O + Oc1cc[c]nc1 | 110.7 |
| C-H | CC(=O)Nc1ccc(O)[c]n1 + [H] (hydrogen atom) | 107.2 |
| N-H | CC(=O)[N]c1ccc(O)cn1 + [H] (hydrogen atom) | 101.4 |
| C-H | [CH2]C(=O)Nc1ccc(O)cn1 + [H] (hydrogen atom) | 97.9 |
| C-C | [CH3] (methyl radical) + O=[C]Nc1ccc(O)cn1 | 88.5 |
| C-N | C[C]=O (acetyl radical) + [NH]c1ccc(O)cn1 | 84.8 |
| O-H | CC(=O)Nc1ccc([O])cn1 + [H] (hydrogen atom) | 84.5 |